**Proton affinities (calculated, gas phase, 298.15 K, from a machine-learned potential, ±0.4 kcal/mol)**

CN(C)C1OCOO1

{"ion_formed": "C[NH+](C)C1OCOO1", "atom": "N", "proton_affinity_kcal_per_mol": 221.1}

COCC1OCOO1

{"ion_formed": "C[OH+]CC1OCOO1", "atom": "O", "proton_affinity_kcal_per_mol": 196.5}
{"ion_formed": "COCC1OOC[OH+]1", "atom": "O", "proton_affinity_kcal_per_mol": 191.0}

CP(C)C1OCOO1

{"ion_formed": "C[PH+](C)C1OCOO1", "atom": "P", "proton_affinity_kcal_per_mol": 220.3}
{"ion_formed": "CP(C)C1OOC[OH+]1", "atom": "O", "proton_affinity_kcal_per_mol": 186.4}

CSC1OCOO1

{"ion_formed": "C[SH+]C1OCOO1", "atom": "S", "proton_affinity_kcal_per_mol": 195.4}
{"ion_formed": "CSC1OC[OH+]O1", "atom": "O", "proton_affinity_kcal_per_mol": 174.6}

ClC1OCOO1

{"ion_formed": "ClC1OOC[OH+]1", "atom": "O", "proton_affinity_kcal_per_mol": 168.2}
{"ion_formed": "ClC1OC[OH+]O1", "atom": "O", "proton_affinity_kcal_per_mol": 164.1}

ClCC1OCOO1

{"ion_formed": "ClCC1OOC[OH+]1", "atom": "O", "proton_affinity_kcal_per_mol": 179.6}
{"ion_formed": "ClCC1OCO[OH+]1", "atom": "O", "proton_affinity_kcal_per_mol": 175.4}
{"ion_formed": "ClCC1OC[OH+]O1", "atom": "O", "proton_affinity_kcal_per_mol": 175.3}

FC(F)C1OCOO1

{"ion_formed": "FC(F)C1OOC[OH+]1", "atom": "O", "proton_affinity_kcal_per_mol": 170.1}
{"ion_formed": "FC(F)C1OCO[OH+]1", "atom": "O", "proton_affinity_kcal_per_mol": 166.3}
{"ion_formed": "FC(F)C1OC[OH+]O1", "atom": "O", "proton_affinity_kcal_per_mol": 165.6}

FC1OCOO1

{"ion_formed": "FC1OOC[OH+]1", "atom": "O", "proton_affinity_kcal_per_mol": 166.8}
{"ion_formed": "FC1OC[OH+]O1", "atom": "O", "proton_affinity_kcal_per_mol": 163.2}